## Conformers (calculated, gas phase, atoms numbered as in the SMILES, hydrogens last, ±0.004 eV)

### C[Si](C)(C)c1c(O)cccc1/N=C\c1ncc2ccccc2n1

conformer	shape	relative energy (eV)
1	C1-Si2-C5-C6 178°; C5-C6-O7-H33 180°; C10-C11-N12-C13 -78°; N12-C13-C14-N15 151°	0.000
2	C1-Si2-C5-C6 177°; C5-C6-O7-H33 -180°; C10-C11-N12-C13 -72°; N12-C13-C14-N15 -31°	0.017
3	C1-Si2-C5-C6 -129°; C5-C6-O7-H33 -177°; C10-C11-N12-C13 67°; N12-C13-C14-N15 -151°	0.034
4	C1-Si2-C5-C6 28°; C5-C6-O7-H33 -179°; C10-C11-N12-C13 73°; N12-C13-C14-N15 -158°	0.051

### C[Si](C)(C)c1c(S(N)(=O)=O)ccc(NCCO)c1OC(F)(F)F

conformer	shape	relative energy (eV)
1	C1-Si2-C5-C6 -96°; C5-C6-S7-N8 153°; C6-S7-N8-H33 133°; C12-C13-N14-C15 -14°; C13-N14-C15-C16 173°	0.000
2	C1-Si2-C5-C6 -146°; C5-C6-S7-N8 -148°; C6-S7-N8-H33 -136°; C12-C13-N14-C15 20°; C13-N14-C15-C16 71°	0.017
3	C1-Si2-C5-C6 154°; C5-C6-S7-N8 -98°; C6-S7-N8-H33 98°; C12-C13-N14-C15 3°; C13-N14-C15-C16 -82°	0.017
4	C1-Si2-C5-C6 86°; C5-C6-S7-N8 -145°; C6-S7-N8-H33 -136°; C12-C13-N14-C15 -25°; C13-N14-C15-C16 103°	0.028
5	C1-Si2-C5-C6 40°; C5-C6-S7-N8 145°; C6-S7-N8-H33 136°; C12-C13-N14-C15 14°; C13-N14-C15-C16 73°	0.046

### C[Si](C)(C)c1c(S)nn(C(F)(F)S(=O)(=O)CBr)c1OC(F)(F)F

conformer	shape	relative energy (eV)
1	C1-Si2-C5-C6 40°; C5-C6-S7-H33 171°; N8-N9-C10-F11 172°; N9-C10-S13-O14 -165°; C10-S13-C16-Br17 -175°	0.000
2	C1-Si2-C5-C6 -159°; C5-C6-S7-H33 -169°; N8-N9-C10-F11 -51°; N9-C10-S13-O14 33°; C10-S13-C16-Br17 -82°	0.016
3	C1-Si2-C5-C6 -154°; C5-C6-S7-H33 -174°; N8-N9-C10-F11 -159°; N9-C10-S13-O14 58°; C10-S13-C16-Br17 96°	0.022
4	C1-Si2-C5-C6 39°; C5-C6-S7-H33 171°; N8-N9-C10-F11 -179°; N9-C10-S13-O14 33°; C10-S13-C16-Br17 176°	0.052
5	C1-Si2-C5-C6 -40°; C5-C6-S7-H33 -170°; N8-N9-C10-F11 -71°; N9-C10-S13-O14 -84°; C10-S13-C16-Br17 56°	0.071

### C[Si](C)(C)c1c([N+](=O)[O-])cc(Sc2cc[nH]n2)c2ccccc12

conformer	shape	relative energy (eV)
1	C1-Si2-C5-C6 23°; C5-C6-N7-O8 -140°; C10-C11-S12-C13 1°; C11-S12-C13-C14 92°	0.000
2	C1-Si2-C5-C6 24°; C5-C6-N7-O8 43°; C10-C11-S12-C13 -119°; C11-S12-C13-C14 49°	0.022
3	C1-Si2-C5-C6 -100°; C5-C6-N7-O8 -137°; C10-C11-S12-C13 -120°; C11-S12-C13-C14 43°	0.023
4	C1-Si2-C5-C6 -102°; C5-C6-N7-O8 -139°; C10-C11-S12-C13 115°; C11-S12-C13-C14 -44°	0.028